# Heats of reaction (computed, gas phase, 298.15 K, ±0.6 kcal/mol)

reaction                                                                       ΔH (kcal/mol)
CCCC(C)SC + ClCl ⇌ CCCC(C)SCCl + Cl                                            -28.1
CCCC(C)SC + ClCl ⇌ CSC(C)CCCCl + Cl                                            -29.7
CCCC(C)SC + OO ⇌ CCCC(C)S(C)=O + O                                             -52.6
CCCC(C)SC + C ⇌ CCC + CSC(C)C                                                  2.2
CCCC(C)SC + C ⇌ CCCC + CCSC                                                    4.2
CC(=O)c1cccc(C(C)C)c1 + ClCl ⇌ CC(=O)c1cccc(C(C)C)c1Cl + Cl                    -24.4
CC(=O)c1cccc(C(C)C)c1 + C#N ⇌ CC(C)c1cccc(C(C)(O)C#N)c1                        -8.2
CC(=O)c1cccc(C(C)C)c1 + NO ⇌ CC(=NO)c1cccc(C(C)C)c1 + O                        -9.7
CC(=O)c1cccc(C(C)C)c1 + O[N+](=O)[O-] ⇌ CC(=O)c1cccc(C(C)C)c1[N+](=O)[O-] + O  -23.0
CC(=O)c1cccc(C(C)C)c1 + [H][H] ⇌ CC(C)c1cccc(C(C)O)c1                          -12.0
CC(=O)c1cccc(C(C)C)c1 + ClCl ⇌ CC(=O)c1cccc(C(C)CCl)c1 + Cl                    -28.6
CC(=O)c1cccc(C(C)C)c1 + O[N+](=O)[O-] ⇌ CC(=O)c1cc(C(C)C)ccc1[N+](=O)[O-] + O  -25.0
CC(=O)c1cccc(C(C)C)c1 + CN ⇌ CN=C(C)c1cccc(C(C)C)c1 + O                        0.5
O=C(OCS)C(O)O + O ⇌ O=C(O)C(O)O + OCS                                          4.0
O=C(OCS)C(O)O + ClCl ⇌ O=C(OCS)C(O)(O)Cl + Cl                                  -31.0
O=C(OCS)C(O)O + ClCl ⇌ O=C(OC(S)Cl)C(O)O + Cl                                  -24.5
O=C(OCS)C(O)O + C ⇌ CC(=O)OCS + OCO                                            2.0
O=C(OCS)C(O)O ⇌ O=C(O)C(=O)OCS + [H][H]                                        8.2
O=C(OCS)C(O)O + C ⇌ CC(O)O + O=COCS                                            4.0